## Computed electron affinities of radicals (isolated molecules, 298.15 K, machine-learned potential, ±3 kJ/mol)

radical: anion, electron affinity (kJ/mol)
COC1(S)CC2=C(C1)[N]C(C)=C2: COC1(S)Cc2cc(C)[n-]c2C1, 200.2
COC1([S])Cc2cc(C)[nH]c2C1: COC1([S-])Cc2cc(C)[nH]c2C1, 222.8
COC1([S])CCS1: COC1([S-])CCS1, 234.0
[CH2]S(=O)(=O)c1nsc2c1CC(OC)(SC)C2S(C)(=O)=O: [CH2-]S(=O)(=O)c1nsc2c1CC(OC)(SC)C2S(C)(=O)=O, 273.6
[CH2]S(=O)(=O)C1c2snc(S(C)(=O)=O)c2CC1(OC)SC: [CH2-]S(=O)(=O)C1c2snc(S(C)(=O)=O)c2CC1(OC)SC, 276.4
COC1(SC)Cc2c(S(C)(=O)=O)nsc2[C]1S(C)(=O)=O: COC1(SC)Cc2c(S(C)(=O)=O)nsc2[C-]1S(C)(=O)=O, 288.0